# Geometry and vibrations (computed, isolated molecules, Å, at the energy minimum)

## CS(=O)(=O)c1cc2onnc2cc1[C@@H](O)[C@@H]1C[C@H]2CCCO[C@H]2N1, C15H19N3O5S

Frequencies (harmonic, cm-1): 26, 31, 36, 66, 77, 90, 104, 144, 173, 193, 196, 203, 230, 239, 248, 249, 301, 302, 326, 344, 372, 375, 394, 413, 431, 454, 476, 496, 509, 533, 544, 588, 618, 634, 643, 647, 658, 718, 730, 750, 769, 784, 792, 810, 841, 846, 883, 900, 906, 913, 916, 935, 943, 978, 988, 990, 1002, 1025, 1037, 1062, 1082, 1084, 1110, 1122, 1141, 1151, 1165, 1175, 1180, 1203, 1227, 1239, 1256, 1263, 1264, 1284, 1292, 1302, 1311, 1324, 1334, 1348, 1352, 1356, 1364, 1373, 1383, 1387, 1399, 1404, 1410, 1447, 1456, 1460, 1461, 1468, 1482, 1494, 1494, 1496, 1502, 1519, 1634, 1659, 3003, 3006, 3023, 3039, 3044, 3052, 3057, 3064, 3066, 3089, 3096, 3113, 3115, 3165, 3181, 3213, 3232, 3530, 3730
Zero-point energy: 907 kJ/mol
Entropy at 298.15 K (vibrations below 60 cm^-1 counted as 60): 617.1 J/(mol K)
Rotational constants (GHz): 0.318, 0.151, 0.122

43
C15H19N3O5S
N -4.2184 3.3445 -2.3796
C -0.2463 1.4643 -1.3493
C -0.1342 2.6748 -0.6054
N -3.6415 2.2860 -2.6824
H 1.9016 -4.1524 1.5593
C -2.4010 2.2231 -2.0580
H 0.3833 -3.8992 -0.2706
O 0.9099 4.2303 1.2006
H 2.3265 -1.8329 0.0938
H 0.7166 -0.1609 0.7306
C -0.8792 -2.3622 0.5779
H -1.5300 0.3467 -2.6593
C -1.1330 -3.0735 2.8071
H -1.7180 -3.0173 0.3180
C 2.4122 3.7854 -0.8613
C 1.3362 -1.9422 -0.3448
H -1.0351 -2.6600 3.8081
N -0.8626 -1.2000 -0.2626
H -0.4441 -4.9573 1.9691
H -1.5550 -0.5330 0.0548
H 1.9469 4.6526 -1.3211
H 0.3426 -4.5118 3.4720
S 1.3020 3.1467 0.3516
C 0.5022 -0.6679 -0.2163
H 2.6293 3.0080 -1.5881
H 1.4603 -2.5953 2.2475
O 1.8941 1.9791 0.9509
H 1.4622 -2.1804 -1.4013
H -2.1283 -3.5212 2.7159
C -0.0365 -4.1144 2.5313
H 3.3061 4.0773 -0.3131
H -1.0097 4.5431 0.0104
H 2.3817 0.8947 -0.5382
C 1.0707 -3.4640 1.7132
H 0.5465 -0.2423 -2.2899
O -3.3701 4.1266 -1.4783
C 0.7465 0.3061 -1.3682
C -1.1310 3.6457 -0.5758
C -2.2717 3.3840 -1.3209
O -1.0310 -1.9564 1.9341
O 2.1026 0.6919 -1.4397
C 0.5013 -3.0218 0.3671
C -1.4048 1.2553 -2.0890

## CC(=O)N[C@@H]1CCC[C@@H]1C, C8H15NO

Frequencies (harmonic, cm-1): 50, 60, 62, 86, 108, 216, 233, 255, 301, 367, 403, 433, 527, 596, 609, 654, 680, 777, 860, 870, 902, 918, 952, 989, 1000, 1016, 1052, 1057, 1064, 1084, 1131, 1187, 1218, 1233, 1247, 1270, 1300, 1303, 1327, 1334, 1349, 1384, 1392, 1408, 1419, 1478, 1494, 1496, 1497, 1501, 1506, 1522, 1550, 1745, 3019, 3036, 3039, 3054, 3056, 3063, 3091, 3105, 3106, 3112, 3119, 3126, 3133, 3154, 3647
Zero-point energy: 588 kJ/mol
Entropy at 298.15 K (vibrations below 60 cm^-1 counted as 60): 438.8 J/(mol K)
Rotational constants (GHz): 2.135, 0.925, 0.804

25
C8H15NO
C 1.4536 2.9693 -0.2452
H -0.5231 -2.7010 -1.2718
O -0.7869 2.6321 0.5152
H 1.0112 -0.9550 2.2792
H 1.7926 -2.1091 0.3217
H -2.1695 -0.5420 -2.1636
C 0.2217 -1.2908 1.6085
H 1.5148 3.8798 0.3443
H -0.5310 -1.7956 2.2131
H 2.4072 2.4462 -0.2099
C -1.6983 0.0520 -1.3804
N 0.5573 0.8142 0.4174
H 1.2432 3.2518 -1.2755
C -0.4475 -0.1319 0.8743
H -0.8960 0.6316 -1.8386
H 0.5624 -1.3458 -1.4982
C 0.3006 2.1398 0.2679
C -1.1485 -0.8473 -0.2905
H -2.4312 0.7533 -0.9857
H 1.4748 0.4778 0.1875
C -0.0831 -1.8412 -0.7696
H 0.5717 -3.2753 0.7621
C 0.7226 -2.2324 0.4905
H -1.1462 0.4311 1.4892
H -1.9725 -1.4117 0.1579

## CN(C)Cc1nnsn1, C4H8N4S

Frequencies (harmonic, cm-1): 33, 97, 105, 259, 263, 278, 295, 388, 438, 458, 556, 612, 666, 787, 838, 848, 870, 955, 1020, 1072, 1076, 1126, 1142, 1192, 1231, 1315, 1320, 1366, 1382, 1449, 1466, 1478, 1481, 1488, 1502, 1508, 1523, 2964, 2968, 3070, 3078, 3080, 3126, 3128, 3130
Zero-point energy: 349 kJ/mol
Entropy at 298.15 K (vibrations below 60 cm^-1 counted as 60): 389.6 J/(mol K)
Rotational constants (GHz): 3.076, 0.935, 0.838

17
C4H8N4S
S 1.4632 0.8466 2.9606
C -1.1186 1.1769 -0.8031
H -2.1066 1.1509 -1.2595
C -1.1223 -1.2151 -0.6507
N -0.4139 -0.0460 -1.1427
H -1.2448 1.3187 0.2794
C 1.2001 0.0696 0.7513
N 1.2532 -1.0686 1.5176
H 1.4611 -0.9297 -1.0917
H -0.5760 2.0348 -1.1969
H -2.1031 -1.2551 -1.1217
N 1.3022 1.2194 1.3956
N 1.3980 -0.7960 2.7744
C 0.9815 -0.0196 -0.7349
H -0.5711 -2.1156 -0.9149
H 1.4613 0.8386 -1.2017
H -1.2642 -1.2099 0.4388